Enthalpies of homolysis of C#CC1CCCCC1C (calculated, gas phase, 298.15 K, from a machine-learned potential, ±0.5 kcal/mol)

{"bond": "C-C", "radicals_formed": "[C]#C + CC1[CH]CCCC1", "enthalpy_of_homolysis_kcal_per_mol": 124.8}
{"bond": "C-C", "radicals_formed": "C#CC1[CH]CCCC1 + methyl radical ([CH3])", "enthalpy_of_homolysis_kcal_per_mol": 90.3}
{"bond": "C-H", "radicals_formed": "[C]#CC1CCCCC1C + hydrogen atom ([H])", "enthalpy_of_homolysis_kcal_per_mol": 133.0}
{"bond": "C-H", "radicals_formed": "C#C[C]1CCCCC1C + hydrogen atom ([H])", "enthalpy_of_homolysis_kcal_per_mol": 87.5}
{"bond": "C-H", "radicals_formed": "C#CC1[CH]CCCC1C + hydrogen atom ([H])", "enthalpy_of_homolysis_kcal_per_mol": 99.9}
{"bond": "C-H", "radicals_formed": "C#CC1C[CH]CCC1C + hydrogen atom ([H])", "enthalpy_of_homolysis_kcal_per_mol": 99.1}
{"bond": "C-H", "radicals_formed": "C#CC1CC[CH]CC1C + hydrogen atom ([H])", "enthalpy_of_homolysis_kcal_per_mol": 99.2}
{"bond": "C-H", "radicals_formed": "C#CC1CCC[CH]C1C + hydrogen atom ([H])", "enthalpy_of_homolysis_kcal_per_mol": 99.2}
{"bond": "C-H", "radicals_formed": "C#CC1CCCC[C]1C + hydrogen atom ([H])", "enthalpy_of_homolysis_kcal_per_mol": 98.1}
{"bond": "C-H", "radicals_formed": "C#CC1CCCCC1[CH2] + hydrogen atom ([H])", "enthalpy_of_homolysis_kcal_per_mol": 101.8}